**Calculated bonds broken and formed (isolated molecules, 298.15 K, bond dissociation enthalpies in kcal/mol, from a machine-learned potential, ±0.6 kcal/mol)**

COc1ccc(C=C=CCS(C)=O)cc1 + Cl → COc1ccc(C=C=CC(Cl)S(C)=O)cc1 + [H][H]; broken C-H in COc1ccc(C=C=CCS(C)=O)cc1 87.7, Cl-H in Cl 103.0; formed C-Cl in COc1ccc(C=C=CC(Cl)S(C)=O)cc1 71.1, H-H in [H][H] 104.1; ΔH 190.7 - 175.2 = 15.5 kcal/mol